# Reaction energies, computed (gas phase, 298.15 K, ±0.03 eV)

reaction,heat of reaction (eV),Gibbs energy of reaction (eV)
O=Cc1ccc2c(Br)c[nH]c2c1 + ClCl (chlorine) ⇌ O=Cc1ccc2c(Br)c[nH]c2c1Cl + Cl (hydrogen chloride),-1.201,-1.179
O=Cc1ccc2c(Br)c[nH]c2c1 + O[N+](=O)[O-] (nitric acid) ⇌ O=Cc1ccc2c(Br)c([N+](=O)[O-])[nH]c2c1 + O (water),-1.098,-1.034
O=Cc1ccc2c(Br)c[nH]c2c1 + O[N+](=O)[O-] (nitric acid) ⇌ O=Cc1cc2[nH]cc(Br)c2cc1[N+](=O)[O-] + O (water),-1.088,-1.025
O=Cc1ccc2c(Br)c[nH]c2c1 + OO (hydrogen peroxide) ⇌ O=C(O)c1ccc2c(Br)c[nH]c2c1 + O (water),-3.770,-3.710
O=Cc1ccc2c(Br)c[nH]c2c1 + Cl (hydrogen chloride) ⇌ O=Cc1ccc2c(Cl)c[nH]c2c1 + Br (hydrogen bromide),0.073,0.073
O=Cc1ccc2c(Br)c[nH]c2c1 + CO (methanol) ⇌ COC(O)c1ccc2c(Br)c[nH]c2c1,-0.324,0.225
O=Cc1ccc2c(Br)c[nH]c2c1 + C (methane) ⇌ C=O (formaldehyde) + Cc1ccc2c(Br)c[nH]c2c1,0.597,0.510
O=Cc1ccc2c(Br)c[nH]c2c1 + C#N (hydrogen cyanide) ⇌ N#CC(O)c1ccc2c(Br)c[nH]c2c1,-0.324,0.126
CC(C)PCOC(F)(F)F + ClCl (chlorine) ⇌ CC(C)PC(Cl)OC(F)(F)F + Cl (hydrogen chloride),-1.127,-1.095
CC(C)PCOC(F)(F)F + ClCl (chlorine) ⇌ CC(CCl)PCOC(F)(F)F + Cl (hydrogen chloride),-1.201,-1.164
CC(C)PCOC(F)(F)F + C (methane) ⇌ CC (ethane) + CCPCOC(F)(F)F,0.162,0.116
O=CCC(=O)c1ccnnc1 + [H][H] (hydrogen) ⇌ O=C(CCO)c1ccnnc1,-0.928,-0.529
O=CCC(=O)c1ccnnc1 + C (methane) ⇌ C=O (formaldehyde) + CCC(=O)c1ccnnc1,0.303,0.253
O=CCC(=O)c1ccnnc1 + ClCl (chlorine) ⇌ O=CCC(=O)c1cnncc1Cl + Cl (hydrogen chloride),-1.112,-1.077
O=CCC(=O)c1ccnnc1 + C#N (hydrogen cyanide) ⇌ N#CC(O)(CC=O)c1ccnnc1,-0.482,0.034
O=CCC(=O)c1ccnnc1 + ClCl (chlorine) ⇌ O=CC(Cl)C(=O)c1ccnnc1 + Cl (hydrogen chloride),-1.044,-1.020
O=CCC(=O)c1ccnnc1 + CO (methanol) ⇌ COC(O)(CC=O)c1ccnnc1,-0.557,0.028
O=CCC(=O)c1ccnnc1 + OO (hydrogen peroxide) ⇌ O=C(O)CC(=O)c1ccnnc1 + O (water),-3.829,-3.763
O=CCC(=O)c1ccnnc1 + O (water) ⇌ O=C(CC(O)O)c1ccnnc1,-0.458,0.067
COC(=O)COc1cccc(C(C)(C)C)c1 + ClCl (chlorine) ⇌ CC(C)(C)c1cccc(OCC(=O)OCCl)c1 + Cl (hydrogen chloride),-1.240,-1.187
COC(=O)COc1cccc(C(C)(C)C)c1 + O[N+](=O)[O-] (nitric acid) ⇌ COC(=O)COc1cc([N+](=O)[O-])cc(C(C)(C)C)c1 + O (water),-1.372,-1.309
COC(=O)COc1cccc(C(C)(C)C)c1 + O (water) ⇌ CC(C)(C)c1cccc(OCC(=O)O)c1 + CO (methanol),0.233,0.161
COC(=O)COc1cccc(C(C)(C)C)c1 + C (methane) ⇌ CC (ethane) + COC(=O)COc1cccc(C(C)C)c1,0.148,0.073
COC(=O)COc1cccc(C(C)(C)C)c1 + ClCl (chlorine) ⇌ COC(=O)COc1cc(Cl)cc(C(C)(C)C)c1 + Cl (hydrogen chloride),-1.304,-1.276
COC(=O)COc1cccc(C(C)(C)C)c1 + O[N+](=O)[O-] (nitric acid) ⇌ COC(=O)COc1cc(C(C)(C)C)ccc1[N+](=O)[O-] + O (water),-1.104,-1.043
COC(=O)COc1cccc(C(C)(C)C)c1 + C (methane) ⇌ CC(C)C (isobutane) + COC(=O)COc1cccc(C)c1,0.138,-0.003
COC(=O)COc1cccc(C(C)(C)C)c1 + ClCl (chlorine) ⇌ COC(=O)COc1cccc(C(C)(C)CCl)c1 + Cl (hydrogen chloride),-1.247,-1.218
CC1CCC(=O)C(C(=O)O)C1 + ClCl (chlorine) ⇌ CC1CCC(=O)C(Cl)(C(=O)O)C1 + Cl (hydrogen chloride),-1.104,-1.070
CC1CCC(=O)C(C(=O)O)C1 + C (methane) ⇌ CC1CCC(=O)C(C)C1 + O=CO (formic acid),0.321,0.214
CC1CCC(=O)C(C(=O)O)C1 + CN (methylamine) ⇌ CN=C1CCC(C)CC1C(=O)O + O (water),-0.144,-0.091
CC1CCC(=O)C(C(=O)O)C1 + [H][H] (hydrogen) ⇌ CC1CCC(O)C(C(=O)O)C1,-0.683,-0.295
CC1CCC(=O)C(C(=O)O)C1 + CO (methanol) ⇌ COC(=O)C1CC(C)CCC1=O + O (water),-0.211,-0.182
CC1CCC(=O)C(C(=O)O)C1 + CO (methanol) ⇌ COC1(O)CCC(C)CC1C(=O)O,-0.574,0.013
CC1CCC(=O)C(C(=O)O)C1 + CN (methylamine) ⇌ CNC(=O)C1CC(C)CCC1=O + O (water),-0.383,-0.361
CC1CCC(=O)C(C(=O)O)C1 + NO (hydroxylamine) ⇌ CC1CCC(=NO)C(C(=O)O)C1 + O (water),-0.473,-0.423
CC(=O)Nc1cccc(NC(=O)CC(=O)O)c1 + O (water) ⇌ CC(=O)O (acetic acid) + Nc1cccc(NC(=O)CC(=O)O)c1,0.072,0.011
CC(=O)Nc1cccc(NC(=O)CC(=O)O)c1 + C (methane) ⇌ CCC(=O)Nc1cccc(NC(C)=O)c1 + O=CO (formic acid),0.416,0.307
CC(=O)Nc1cccc(NC(=O)CC(=O)O)c1 + ClCl (chlorine) ⇌ CC(=O)Nc1cccc(NC(=O)C(Cl)C(=O)O)c1 + Cl (hydrogen chloride),-0.932,-0.899
CC(=O)Nc1cccc(NC(=O)CC(=O)O)c1 ⇌ CC(=O)Nc1cccc(NC(C)=O)c1 + O=C=O (carbon dioxide),-0.295,-0.803
CC(=O)Nc1cccc(NC(=O)CC(=O)O)c1 + O[N+](=O)[O-] (nitric acid) ⇌ CC(=O)Nc1cc(NC(=O)CC(=O)O)cc([N+](=O)[O-])c1 + O (water),-1.230,-1.169
CC(=O)Nc1cccc(NC(=O)CC(=O)O)c1 + CN (methylamine) ⇌ CNC(=O)CC(=O)Nc1cccc(NC(C)=O)c1 + O (water),-0.391,-0.347
CC(=O)Nc1cccc(NC(=O)CC(=O)O)c1 + O (water) ⇌ CC(=O)Nc1cccc(N)c1 + O=C(O)CC(=O)O (malonic acid),0.241,0.158
CC(=O)Nc1cccc(NC(=O)CC(=O)O)c1 + ClCl (chlorine) ⇌ CC(=O)Nc1ccc(Cl)c(NC(=O)CC(=O)O)c1 + Cl (hydrogen chloride),-1.262,-1.232